Conformers of COC(=O)N1COC[C@@]1(S)COC(=O)n1cncn1 (calculated, isolated molecules, atoms numbered as in the SMILES, hydrogens last, machine-learned potential, ±0.4 kJ/mol)

conformer,shape,ΔE (kJ/mol)
1,C1-O2-C3-O4 0°; O2-C3-N5-C6 -13°; C8-C9-S10-H27 -175°; C8-C9-C11-O12 -56°; C9-C11-O12-C13 -110°,0.00
2,C1-O2-C3-O4 1°; O2-C3-N5-C6 11°; C8-C9-S10-H27 26°; C8-C9-C11-O12 65°; C9-C11-O12-C13 -91°,0.69
3,C1-O2-C3-O4 1°; O2-C3-N5-C6 -1°; C8-C9-S10-H27 -173°; C8-C9-C11-O12 -60°; C9-C11-O12-C13 -168°,1.18
4,C1-O2-C3-O4 0°; O2-C3-N5-C6 180°; C8-C9-S10-H27 -37°; C8-C9-C11-O12 67°; C9-C11-O12-C13 134°,6.28
5,C1-O2-C3-O4 0°; O2-C3-N5-C6 -14°; C8-C9-S10-H27 -171°; C8-C9-C11-O12 -66°; C9-C11-O12-C13 99°,7.16